# Calculated conformers (gas phase, atoms numbered as in the SMILES, hydrogens last, ±0.004 eV)

## C=CO[C@@H](/C=C/CC)Oc1ccccc1

| conformer | shape | energy above the lowest (eV) |
| --- | --- | --- |
| 1 | C1-C2-O3-C4 177°; C2-O3-C4-C5 -62°; O3-C4-C5-C6 132°; C5-C6-C7-C8 118°; O3-C4-O9-C10 73° | 0.000 |
| 2 | C1-C2-O3-C4 178°; C2-O3-C4-C5 -61°; O3-C4-C5-C6 133°; C5-C6-C7-C8 -118°; O3-C4-O9-C10 73° | 0.003 |
| 3 | C1-C2-O3-C4 5°; C2-O3-C4-C5 165°; O3-C4-C5-C6 123°; C5-C6-C7-C8 115°; O3-C4-O9-C10 144° | 0.020 |
| 4 | C1-C2-O3-C4 -13°; C2-O3-C4-C5 90°; O3-C4-C5-C6 -2°; C5-C6-C7-C8 120°; O3-C4-O9-C10 75° | 0.027 |
| 5 | C1-C2-O3-C4 166°; C2-O3-C4-C5 -64°; O3-C4-C5-C6 -107°; C5-C6-C7-C8 122°; O3-C4-O9-C10 72° | 0.031 |

## O=C(Nc1cccnc1)c1ccnnc1

| conformer | shape | energy above the lowest (eV) |
| --- | --- | --- |
| 1 | O1-C2-N3-C4 -1°; C2-N3-C4-C5 13°; O1-C2-C10-C11 22° | 0.000 |
| 2 | O1-C2-N3-C4 1°; C2-N3-C4-C5 9°; O1-C2-C10-C11 -151° | 0.028 |
| 3 | O1-C2-N3-C4 1°; C2-N3-C4-C5 165°; O1-C2-C10-C11 -22° | 0.053 |
| 4 | O1-C2-N3-C4 0°; C2-N3-C4-C5 171°; O1-C2-C10-C11 152° | 0.089 |
| 5 | O1-C2-N3-C4 -162°; C2-N3-C4-C5 39°; O1-C2-C10-C11 35° | 0.157 |

## N#C/C=C/C(=O)Cc1ccc(F)cc1

| conformer | shape | energy above the lowest (eV) |
| --- | --- | --- |
| 1 | C3-C4-C5-O6 3°; C4-C5-C7-C8 -63°; C5-C7-C8-C9 114° | 0.000 |
| 2 | C3-C4-C5-O6 -4°; C4-C5-C7-C8 66°; C5-C7-C8-C9 62° | 0.000 |
| 3 | C3-C4-C5-O6 175°; C4-C5-C7-C8 75°; C5-C7-C8-C9 -133° | 0.038 |
| 4 | C3-C4-C5-O6 2°; C4-C5-C7-C8 177°; C5-C7-C8-C9 -102° | 0.046 |

## N#C/C=C\C(=O)Cc1ccc(F)cc1

| conformer | shape | energy above the lowest (eV) |
| --- | --- | --- |
| 1 | C3-C4-C5-O6 -162°; C4-C5-C7-C8 71°; C5-C7-C8-C9 51° | 0.000 |
| 2 | C3-C4-C5-O6 -180°; C4-C5-C7-C8 180°; C5-C7-C8-C9 90° | 0.056 |
| 3 | C3-C4-C5-O6 3°; C4-C5-C7-C8 -63°; C5-C7-C8-C9 118° | 0.059 |

## CC(C)c1cc(C(=O)O)ncn1

| conformer | shape | energy above the lowest (eV) |
| --- | --- | --- |
| 1 | C1-C2-C4-C5 -119°; C5-C6-C7-O8 0°; C6-C7-O9-H21 0°; hydrogen bond O9-H···N10 1.99 Å | 0.000 |
| 2 | C1-C2-C4-C5 22°; C5-C6-C7-O8 0°; C6-C7-O9-H21 0°; hydrogen bond O9-H···N10 1.99 Å | 0.017 |
| 3 | C1-C2-C4-C5 -119°; C5-C6-C7-O8 0°; C6-C7-O9-H21 -180° | 0.150 |
| 4 | C1-C2-C4-C5 61°; C5-C6-C7-O8 0°; C6-C7-O9-H21 -180° | 0.178 |

## Cc1ccc(CN(C)C(=O)CS)cc1

| conformer | shape | energy above the lowest (eV) |
| --- | --- | --- |
| 1 | C4-C5-C6-N7 107°; C5-C6-N7-C8 -69°; C6-N7-C9-O10 6°; N7-C9-C11-S12 82°; C9-C11-S12-H27 56° | 0.000 |
| 2 | C4-C5-C6-N7 175°; C5-C6-N7-C8 -89°; C6-N7-C9-O10 178°; N7-C9-C11-S12 86°; C9-C11-S12-H27 53° | 0.005 |
| 3 | C4-C5-C6-N7 -75°; C5-C6-N7-C8 -73°; C6-N7-C9-O10 5°; N7-C9-C11-S12 -80°; C9-C11-S12-H27 -54° | 0.011 |
| 4 | C4-C5-C6-N7 -110°; C5-C6-N7-C8 73°; C6-N7-C9-O10 -3°; N7-C9-C11-S12 75°; C9-C11-S12-H27 55° | 0.013 |
| 5 | C4-C5-C6-N7 72°; C5-C6-N7-C8 72°; C6-N7-C9-O10 -3°; N7-C9-C11-S12 171°; C9-C11-S12-H27 9° | 0.030 |